## Spring of single atoms of C and O, C12O13, calculated

Start (Å):
O 2.15 0.04 -0.02
C 1.68 1.30 0.26
O 0.62 1.99 0.51
C -0.83 1.93 0.87
O -1.87 1.30 1.14
C -2.08 -0.14 1.40
O -1.42 -1.37 1.57
C -0.45 -2.08 1.99
O 0.86 -1.91 2.39
C 1.89 -1.07 2.69
O 2.16 0.34 2.85
C 1.43 1.52 3.11
O 0.15 2.16 3.48
C -1.02 1.75 3.62
O -2.06 0.78 3.93
C -2.03 -0.50 4.28
O -1.42 -1.61 4.63
C -0.02 -2.13 4.97
O 1.28 -1.87 5.08
C 1.96 -0.55 5.44
O 1.95 0.78 5.64
C 1.20 1.72 6.14
O -0.12 2.08 6.25
C -1.44 1.61 6.67
O -2.13 0.46 7.01

Relaxed: 2 CO2 (carbon dioxide), C2O and 8 CO
Energy released: 4487 kJ/mol, ±2%

Relaxed positions (Å):
O 1.12 -0.47 -1.15
C 1.61 0.45 -0.64
O 2.10 1.36 -0.13
C -1.88 1.59 1.18
O -1.13 1.36 0.36
C -2.10 -2.07 1.46
O -0.94 -2.19 0.77
C -0.97 -2.96 1.88
O 1.71 -0.99 2.08
C 2.36 -1.52 2.83
O 1.04 2.29 2.92
C 2.15 2.38 3.11
O -1.78 2.68 4.81
C -1.72 3.68 4.28
O -3.50 0.01 4.27
C -2.41 -0.20 3.96
O -1.31 -0.41 3.65
C -0.58 -3.04 5.38
O 0.52 -2.80 5.45
C 2.93 -0.43 6.41
O 2.28 0.16 5.70
C 1.90 3.34 6.96
O 1.16 3.69 6.18
C -0.73 0.72 7.35
O -1.37 -0.06 6.86


## Star of single atoms of Ca, Ca21

Start (Å):
Ca (0.07, 7.27, -0.03); Ca (-0.80, 5.21, 0.07); Ca (-1.24, 3.30, 0.05); Ca (-1.96, 1.23, -0.08); Ca (-2.59, -0.65, 0.11); Ca (-3.25, -2.78, -0.14); Ca (-3.97, -4.62, -0.00); Ca (-1.86, -4.09, -0.04); Ca (-0.08, -2.85, 0.01); Ca (1.50, -1.73, -0.02); Ca (3.14, -0.43, -0.02); Ca (4.90, 0.93, -0.04); Ca (6.61, 1.89, -0.05); Ca (3.05, 2.30, -0.03); Ca (1.17, 2.26, -0.01); Ca (-3.16, 2.19, 0.03); Ca (-5.27, 2.20, -0.02); Ca (-4.90, 0.83, 0.02); Ca (1.91, -4.17, 0.07); Ca (3.54, -5.36, 0.03); Ca (3.26, -2.62, 0.12)

Relaxed: Ca21
Energy released: 11637 kJ/mol, ±2%


## Stick-man of single atoms of C and N, C9N10

Start (Å):
N 1.28 0.02 0.02
C 0.74 1.18 0.01
N -0.62 1.24 -0.02
C -1.41 0.07 -0.05
N -0.54 -1.17 -0.00
C 0.67 -1.21 0.04
N -0.02 -2.67 -0.15
C -0.01 -4.07 -0.07
N -0.05 -5.28 -0.06
C -3.20 -0.09 -0.06
N -2.35 -0.78 -0.07
C 1.93 -2.45 0.02
N 3.09 -2.43 -0.00
C -2.28 -8.89 -0.02
N -1.49 -7.81 0.01
C -0.86 -6.86 0.08
N 0.96 -6.88 -0.04
C 1.55 -7.83 -0.07
N 2.19 -8.95 0.06

Relaxed: C5N5 and C4N5
Energy released: 26.8 eV, ±2%